Calculated electron affinities of radicals (isolated molecules, 298.15 K, ±2 kJ/mol):

radical	anion	electron affinity (kJ/mol)
[CH2]C(=O)CCC(Br)c1cccs1	[CH2-]C(=O)CCC(Br)c1cccs1	208
CC(=O)[CH]CC(Br)c1cccs1	CC(=O)[CH-]CC(Br)c1cccs1	216
CC(C)(C)C(C)(C)[CH]C=O	CC(C)(C)C(C)(C)[CH-]C=O	188
[CH2]C(=O)OCC(O)COC(C)=O	[CH2-]C(=O)OCC(O)COC(C)=O	222
CC(=O)OCC([O])COC(C)=O	CC(=O)OCC([O-])COC(C)=O	248
C=C(C)c1ccc([NH])cc1	C=C(C)c1ccc([NH-])cc1	175
[NH]C(=O)C1CCN(N)CC1	[NH-]C(=O)C1CCN(N)CC1	289
NC(=O)[C]1CCN(N)CC1	NC(=O)[C-]1CCN(N)CC1	143
[CH2]S(=O)C1OC1c1cccs1	[CH2-]S(=O)C1OC1c1cccs1	206
CS(=O)[C]1OC1c1cccs1	CS(=O)[C-]1OC1c1cccs1	211